Calculated positions (Å), a relaxed molecule. Atoms in the order of the SMILES, hydrogens last

**[N-]=[N+]=NC(=O)CCF**

Angles: N1–N2–N3 175°, N2–N3–C4 111°, N3–C4–O5 124°, N3–C4–C6 111°, O5–C4–C6 125°, C4–C6–C7 112°, C6–C7–F8 109°

atom x y z
N1 1.136 2.997 2.211
N2 0.740 1.990 1.914
N3 0.266 0.854 1.681
C4 0.411 0.500 0.311
O5 0.926 1.209 -0.514
C6 -0.127 -0.880 0.041
C7 -0.616 -1.017 -1.379
F8 -1.761 -0.250 -1.535
H9 0.691 -1.585 0.211
H10 -0.916 -1.117 0.750
H11 -0.877 -2.050 -1.602
H12 0.126 -0.654 -2.087